A distorted molecule, calculated positions (Å) and forces (eV/Å, ±0.009). Atoms in the order of the SMILES, hydrogens last

## C=C(C)[C@H]1C=CCC1

Energy above the relaxed shape: 0.37 eV

20
positions, forces
C 2.57 -0.39 0.59 -2.82 -1.14 -3.27
C 1.24 -0.12 0.54 1.62 0.40 1.01
C 0.56 0.61 1.66 0.76 -0.61 1.32
C 0.41 -0.47 -0.61 -1.10 -1.21 -2.48
C -0.77 -1.40 -0.30 1.59 -0.82 0.80
C -1.92 -0.78 -0.33 -2.32 0.18 -0.21
C -1.83 0.65 -0.81 0.64 -0.20 1.05
C -0.36 0.70 -1.27 0.31 2.15 -0.23
H 3.15 -0.17 1.38 1.82 0.83 2.58
H 3.03 -0.94 -0.26 -0.18 0.36 0.51
H 0.10 1.52 1.33 -0.14 0.59 -0.23
H -0.24 0.00 2.10 0.05 0.01 -0.12
H 1.29 0.82 2.48 -0.60 0.00 -0.69
H 1.03 -0.94 -1.40 -0.12 0.26 0.62
H -0.61 -2.43 0.04 -0.08 0.45 -0.15
H -2.90 -1.22 -0.05 0.88 0.25 -0.24
H -2.03 1.32 0.04 0.04 0.03 -0.16
H -2.55 0.90 -1.57 -0.03 -0.05 -0.28
H -0.37 0.62 -2.37 0.26 -0.32 0.27
H 0.14 1.71 -1.07 -0.59 -1.15 -0.11